Bonds broken and formed, computed (isolated molecules, 298.15 K, bond dissociation enthalpies in kcal/mol, ±0.5 kcal/mol):

C=Cc1ccc(CC)o1 + BrBr → C=CBr + CCc1ccc(Br)o1: ΔH 6.3 kcal/mol
  broken: C-C in C=Cc1ccc(CC)o1 126.2, Br-Br in BrBr 46.0
  formed: C-Br in C=CBr 79.8, C-Br in CCc1ccc(Br)o1 86.1

C=Cc1ccc(Cl)o1 + [H][H] → C=Cc1ccco1 + Cl: ΔH -17.5 kcal/mol
  broken: C-Cl in C=Cc1ccc(Cl)o1 101.2, H-H in [H][H] 104.1
  formed: C-H in C=Cc1ccco1 119.8, Cl-H in Cl 103.0